# Bonds broken and formed (computed, gas phase, 298.15 K, bond dissociation enthalpies in kcal/mol, ±0.5 kcal/mol)

CCc1c[nH]nn1 + ClCl → CC(Cl)c1c[nH]nn1 + Cl
Broken: C-H in CCc1c[nH]nn1 89.8, Cl-Cl in ClCl 57.8
Formed: C-Cl in CC(Cl)c1c[nH]nn1 74.6, H-Cl in Cl 103.0
ΔH = 147.6 - 177.6 = -30.0 kcal/mol

O=Cc1ncncn1 + N → NC=O + c1ncncn1
Broken: C-C in O=Cc1ncncn1 89.1, N-H in N 107.2
Formed: C-N in NC=O 99.4, C-H in c1ncncn1 108.2
ΔH = 196.3 - 207.6 = -11.3 kcal/mol